Tautomeric equilibria, computed (gas phase, 298.15 K, from a machine-learned potential, ±2 kJ/mol):

tautomer A: tautomer B | ΔH (A to B) (kJ/mol) | ΔG (A to B) (kJ/mol)
CC(=O)N1CCN(C(C)(C)C)CC1: C=C(O)N1CCN(C(C)(C)C)CC1 | 98 | 99
CC(=O)N1CCN(C(C)=O)CC1: C=C(O)N1CCN(C(C)=O)CC1 | 97 | 99
CC(=O)N1CCN(C(C)=O)CC1: C=C(O)N1CCN(C(=C)O)CC1 | 197 | 201
CC(=O)N1CCN(C(C)C)CC1: C=C(O)N1CCN(C(C)C)CC1 | 98 | 100
CC(=O)N1CCN(C)CC1: C=C(O)N1CCN(C)CC1 | 98 | 100